Computed isomers (isolated molecules, 298.15 K):

C10H18N2O2S (±0.2 kcal/mol):

isomer: relative enthalpy (kcal/mol)
CO[C@]12C[C@@H](C(C)=O)SC[C@H]1C[C@@H]2NN: 0.0
CO[C@]12C[C@H](C(C)=O)SC[C@H]1C[C@H]2NN: 0.4
CO[C@]12C[C@H](C(C)=O)SC[C@H]1C[C@@H]2NN: 0.5
CO[C@]12C[C@H](C(C)=O)SC[C@@H]1C[C@@H]2NN: 6.6

C19H25N3OS (±0.3 kcal/mol):

COc1ccnc(CC[C@H]2CCC[C@@H](CSc3ccccn3)C2)n1: 0.0
COc1ccnc(CC[C@H]2CCC[C@H](CSc3ccccn3)C2)n1: 2.2

C9H16N2 (±0.2 kcal/mol):

C=C[C@H](N/C=C\CN)C1CC1: 0.0
C=C[C@H](N/C=C/CN)C1CC1: 1.4

C15H17F (±0.3 kcal/mol):

CC(C)/C=C/C=C/C=C/c1ccc(F)cc1: 0.0
CC(C)/C=C/C=C\C=C\c1ccc(F)cc1: 1.4
CC(C)/C=C/C=C/C=C\c1ccc(F)cc1: 2.3
CC(C)/C=C/C=C\C=C/c1ccc(F)cc1: 3.8

C9H13NO2 (±0.5 kcal/mol):

NC[C@@H]1C=C[C@H](CC(=O)O)C=C1: 0.0
NC(=O)[C@@H]1C=C[C@H](CCO)C=C1: 1.5
COC[C@@H]1C=C[C@H](C(N)=O)C=C1: 10.5

C3H6BrNO2 (±0.3 kcal/mol):

NC(=O)[C@H](O)CBr: 0.0
NC(=O)[C@H](Br)CO: 2.3
COC(=O)NCBr: 3.0
CN[C@H](Br)C(=O)O: 4.9
O=C(CBr)NCO: 5.9
CNC(=O)OCBr: 7.1
NCOC(=O)CBr: 10.4
NC(=O)COCBr: 11.9
N[C@](O)(C=O)CBr: 18.9
CC(=O)ONCBr: 39.5
O=[N+]([O-])CCCBr: 72.5
CO[C@H](CBr)N=O: 80.1

C9H9NO2S (±0.2 kcal/mol):

O=C1N[C@H](Oc2ccccc2)[C@H]1S: 0.0
O=C1N[C@H](Oc2ccccc2)[C@@H]1S: 0.8

C9H17NS (±0.2 kcal/mol):

CS[C@H]1NCC[C@H]2CCC[C@@H]21: 0.0
CS[C@H]1NCC[C@H]2CCC[C@H]21: 0.3
CS[C@H]1NCC[C@@H]2CCC[C@H]21: 0.6
CS[C@H]1NCC[C@@H]2CCC[C@@H]21: 0.7